**Computed conformers of O=[N+]([O-])CS[C@H]1NCc2cc(/C=N\c3cnncn3)cnc2N1 (isolated molecules, atoms numbered as in the SMILES, hydrogens last, ±0.1 kcal/mol)**

{"conformer": "1", "shape": "O1-N2-C4-S5 109°; N2-C4-S5-C6 85°; C4-S5-C6-N7 68°; C10-C11-C12-N13 -8°; C12-N13-C14-C15 -89°", "relative_energy_kcal_per_mol": 0.00}
{"conformer": "2", "shape": "O1-N2-C4-S5 148°; N2-C4-S5-C6 -80°; C4-S5-C6-N7 59°; C10-C11-C12-N13 -161°; C12-N13-C14-C15 -119°", "relative_energy_kcal_per_mol": 0.19}
{"conformer": "3", "shape": "O1-N2-C4-S5 -24°; N2-C4-S5-C6 -82°; C4-S5-C6-N7 60°; C10-C11-C12-N13 -15°; C12-N13-C14-C15 -82°", "relative_energy_kcal_per_mol": 1.37}
{"conformer": "4", "shape": "O1-N2-C4-S5 -69°; N2-C4-S5-C6 85°; C4-S5-C6-N7 67°; C10-C11-C12-N13 -159°; C12-N13-C14-C15 -120°", "relative_energy_kcal_per_mol": 1.45}
{"conformer": "5", "shape": "O1-N2-C4-S5 -80°; N2-C4-S5-C6 91°; C4-S5-C6-N7 -76°; C10-C11-C12-N13 -162°; C12-N13-C14-C15 -117°; hydrogen bond N7-H···O1 2.08 Å", "relative_energy_kcal_per_mol": 1.85}